Deprotonation enthalpy by substituent, calculated (isolated molecules, 298.15 K, ±0.6 kcal/mol)

substituent: molecule | product | deprotonation enthalpy (kcal/mol)
- nitro: CC(=O)N1CCOC([N+](=O)[O-])C1 | CC(=O)N1CCO[C-]([N+](=O)[O-])C1 | 349.9
- acetyl: CC(=O)C1CN(C(C)=O)CCO1 | CC(=O)[C-]1CN(C(C)=O)CCO1 | 356.3
- methylsulfonyl: CC(=O)N1CCOC(S(C)(=O)=O)C1 | CC(=O)N1CCO[C-](S(C)(=O)=O)C1 | 360.7
- cyano: CC(=O)N1CCOC(C#N)C1 | CC(=O)N1CCO[C-](C#N)C1 | 363.0
- carbamoyl: CC(=O)N1CCOC(C(N)=O)C1 | CC(=O)N1CCO[C-](C(N)=O)C1 | 365.3